Computed conformers (isolated molecules, atoms numbered as in the SMILES, hydrogens last, from a machine-learned potential, ±0.4 kJ/mol)

**CO[C@@H]1CCCC[C@@H]1/C=C\n1cnc(S(C)(=O)=O)n1**

conformer	shape	ΔE (kJ/mol)
1	C1-O2-C3-C4 -72°; C7-C8-C9-C10 142°; C9-C10-N11-C12 -156°; N13-C14-S15-C16 46°; O2 on C3 axial; C9 on C8 equatorial	0.0
2	C1-O2-C3-C4 -70°; C7-C8-C9-C10 87°; C9-C10-N11-C12 171°; N13-C14-S15-C16 -179°; O2 on C3 axial; C9 on C8 equatorial	4.3
3	C1-O2-C3-C4 -74°; C7-C8-C9-C10 105°; C9-C10-N11-C12 -41°; N13-C14-S15-C16 39°; O2 on C3 axial; C9 on C8 equatorial	5.8
4	C1-O2-C3-C4 -70°; C7-C8-C9-C10 104°; C9-C10-N11-C12 -38°; N13-C14-S15-C16 -175°; O2 on C3 axial; C9 on C8 equatorial	6.3
5	C1-O2-C3-C4 -145°; C7-C8-C9-C10 139°; C9-C10-N11-C12 176°; N13-C14-S15-C16 -38°; O2 on C3 equatorial; C9 on C8 axial	7.8

**CO[C@@H]1CCCC[C@H]1/C=C\n1cnc(S(C)(=O)=O)n1**

conformer	shape	ΔE (kJ/mol)
1	C1-O2-C3-C4 -72°; C7-C8-C9-C10 -127°; C9-C10-N11-C12 -44°; N13-C14-S15-C16 -42°; O2 on C3 equatorial; C9 on C8 equatorial	0.0
2	C1-O2-C3-C4 -74°; C7-C8-C9-C10 -127°; C9-C10-N11-C12 -43°; N13-C14-S15-C16 172°; O2 on C3 equatorial; C9 on C8 equatorial	2.0
3	C1-O2-C3-C4 57°; C7-C8-C9-C10 -116°; C9-C10-N11-C12 -180°; N13-C14-S15-C16 41°; O2 on C3 equatorial; C9 on C8 equatorial	10.7
4	C1-O2-C3-C4 -76°; C7-C8-C9-C10 -121°; C9-C10-N11-C12 178°; N13-C14-S15-C16 141°; O2 on C3 equatorial; C9 on C8 equatorial	14.9
5	C1-O2-C3-C4 -170°; C7-C8-C9-C10 -95°; C9-C10-N11-C12 -162°; N13-C14-S15-C16 -43°; O2 on C3 axial; C9 on C8 axial	15.7

**CN[C@@H]1c2ccnnc2CC[C@@H]1C(F)(F)F**

conformer	shape	ΔE (kJ/mol)
1	C1-N2-C3-C4 -69°; C11-C12-C13-F14 67°	0.0
2	C1-N2-C3-C4 -167°; C11-C12-C13-F14 161°	0.4
3	C1-N2-C3-C4 63°; C11-C12-C13-F14 -53°	3.3
4	C1-N2-C3-C4 -106°; C11-C12-C13-F14 -44°	6.7
5	C1-N2-C3-C4 -163°; C11-C12-C13-F14 166°	9.7